Computed positions (Å), a relaxed molecule. Atoms in no particular order

14
C6H5ClO2
C -0.153 -0.031 1.717
C 0.159 -0.429 -1.955
C -0.447 1.194 -0.451
H -1.480 -0.564 0.195
H 0.283 -2.050 -0.509
Cl 2.165 -0.676 -0.212
H -1.350 1.782 -0.322
C 0.448 -0.981 -0.562
H 0.345 0.176 3.918
H 0.429 1.781 -0.179
O 0.330 -0.969 -3.003
C -0.480 -0.136 0.306
O -0.356 0.818 -1.832
C 0.107 0.083 2.887

Bonds of each atom but hydrogen, with their lengths:
C1: C12 1.452, C14 1.204
C2: C8 1.526, O11 1.191, O13 1.355
C3: H7 1.085, H10 1.089, C12 1.531, O13 1.434
Cl6: C8 1.779
C8: C2 1.526, H5 1.083, Cl6 1.779, C12 1.526
O11: C2 1.191
C12: C1 1.452, C3 1.531, H4 1.093, C8 1.526
O13: C2 1.355, C3 1.434
C14: C1 1.204, H9 1.062

Double bond: C2=O11
Triple bond: C1#C14

SMILES: C#C[C@H]1COC(=O)[C@H]1Cl

Atoms in the order of the SMILES: C14, C1, C12, C3, O13, C2, O11, C8, Cl6